Enthalpies of isomers (calculated, gas phase, 298.15 K, from a machine-learned potential, ±1.2 kJ/mol)

**C11H14N2**

| isomer | relative enthalpy (kJ/mol) |
| --- | --- |
| CC(C)/C=C/C=N/c1ccncc1 | 0 |
| CC(C)/C=C/C=N\c1ccncc1 | 7 |
| CC(C)/C=C\C=N\c1ccncc1 | 7 |
| CC(C)/C=C\C=N/c1ccncc1 | 16 |

**C19H28N2O**

| isomer | relative enthalpy (kJ/mol) |
| --- | --- |
| C[C@H]([C@H]1CC[C@H]2Cc3ocnc3[C@@H]2CC1)[C@@H]1CC[C@H]2N[C@H]2C1 | 0 |
| C[C@H]([C@H]1CC[C@@H]2Cc3ocnc3[C@H]2CC1)[C@@H]1CC[C@@H]2N[C@H]2C1 | 151 |